## Proton affinities of methoxyoxirane, COC1CO1, computed (gas phase, 298.15 K, from a machine-learned potential, ±0.4 kcal/mol)

ion formed: atom; proton affinity (kcal/mol)
- C[OH+]C1CO1: O; 182.6